Electron affinities of radicals (computed, isolated molecules, 298.15 K, machine-learned potential, ±0.02 eV):

radical                           anion                              electron affinity (eV)
[CH2]C(=O)NC(N)C(=O)NCN           [CH2-]C(=O)NC(N)C(=O)NCN           2.108
CC(=O)[N]C(N)C(=O)NCN             CC(=O)[N-]C(N)C(=O)NCN             3.410
CC(=O)N[C](N)C(=O)NCN             CC(=O)N[C-](N)C(=O)NCN             1.290
CC(=O)NC([NH])C(=O)NCN            CC(=O)NC([NH-])C(=O)NCN            2.103
CC(=O)NC(N)C(=O)[N]CN             CC(=O)NC(N)C(=O)[N-]CN             3.309
[CH2]C(=O)NC(N)C(=O)NCO           [CH2-]C(=O)NC(N)C(=O)NCO           2.123
CC(=O)[N]C(N)C(=O)NCO             CC(=O)[N-]C(N)C(=O)NCO             3.460
CC(=O)N[C](N)C(=O)NCO             CC(=O)N[C-](N)C(=O)NCO             1.506
CC(=O)NC([NH])C(=O)NCO            CC(=O)NC([NH-])C(=O)NCO            2.084
CC(=O)NC(N)C(=O)[N]CO             CC(=O)NC(N)C(=O)[N-]CO             3.472
CC(=O)NC(N)C(=O)NC[O]             CC(=O)NC(N)C(=O)NC[O-]             3.123
[CH2]C(=O)NC(N)C(=O)NCS(C)(=O)=O  [CH2-]C(=O)NC(N)C(=O)NCS(C)(=O)=O  2.429
CC(=O)[N]C(N)C(=O)NCS(C)(=O)=O    CC(=O)[N-]C(N)C(=O)NCS(C)(=O)=O    3.664
CC(=O)N[C](N)C(=O)NCS(C)(=O)=O    CC(=O)N[C-](N)C(=O)NCS(C)(=O)=O    1.859
CC(=O)NC([NH])C(=O)NCS(C)(=O)=O   CC(=O)NC([NH-])C(=O)NCS(C)(=O)=O   2.488
CC(=O)NC(N)C(=O)[N]CS(C)(=O)=O    CC(=O)NC(N)C(=O)[N-]CS(C)(=O)=O    3.845
CC(=O)NC(N)C(=O)N[CH]S(C)(=O)=O   CC(=O)NC(N)C(=O)N[CH-]S(C)(=O)=O   2.160
[CH2]S(=O)(=O)CNC(=O)C(N)NC(C)=O  [CH2-]S(=O)(=O)CNC(=O)C(N)NC(C)=O  2.698